# Reaction thermochemistry (computed, isolated molecules, 298.15 K, machine-learned potential, ±2 kJ/mol)

reaction: type, reaction enthalpy (kJ/mol)
- COC(O)CF ⇌ COC(=O)CF + [H][H]: loss of hydrogen from the alcohol, 20.8
- COC(O)COC(C)=O + O ⇌ CC(=O)O + COC(O)CO: hydrolysis of the C(=O)-O bond, 9.3
- COC(O)C[N+](=O)[O-] + 3 [H][H] ⇌ COC(O)CN + 2 O: reduction of the nitro group with hydrogen, -446.1
- COCC(O)CC#N + ClCl ⇌ COCC(O)C(Cl)C#N + Cl: chlorination of a saturated carbon, -95.4
- COCC(O)CC(N)=O + ClCl ⇌ NC(=O)CC(O)COCCl + Cl: chlorination of a saturated carbon, -131.2
- COCC(O)CC1CC1 + [H][H] ⇌ CCCCC(O)COC: opening of the three-membered ring with hydrogen, -145.7
- COCC(O)CS + C ⇌ COCC(C)O + CS: exchange of groups with methane, 13.9
- COCC(O)C[N+](=O)[O-] + C ⇌ CCOC + O=[N+]([O-])CCO: exchange of groups with methane, 25.5
- COCCC(O)C#N + ClCl ⇌ COC(Cl)CC(O)C#N + Cl: chlorination of a saturated carbon, -138.1
- COCCC(O)C=O + ClCl ⇌ O=CC(O)CCOCCl + Cl: chlorination of a saturated carbon, -126.6
- CP(C)C(O)CCCl + C ⇌ CCC(O)P(C)C + CCl: exchange of groups with methane, 23.2
- CP(C)CC(N)O + C ⇌ CCP(C)C + NCO: exchange of groups with methane, 33.9